Geometry of CC(C)(C)[C@@H]1OCSC[C@H]1C(=O)NC1(C(=O)O)CCCC1, C15H25NO4S (computed, gas phase, Å, at the energy minimum)

46
CC(C)(C)[C@@H]1OCSC[C@H]1C(=O)NC1(C(=O)O)CCCC1
C -2.08 2.84 -2.50
C -1.45 2.16 -1.29
C 0.06 2.27 -1.41
C -1.91 2.87 -0.01
C -1.92 0.68 -1.29
O -3.34 0.75 -1.26
C -3.99 -0.47 -1.49
S -3.82 -1.60 -0.09
C -2.02 -1.61 -0.19
C -1.40 -0.20 -0.14
C 0.09 -0.48 -0.23
O 0.64 -0.83 -1.26
N 0.76 -0.45 0.95
C 2.12 -0.96 1.06
C 3.08 -0.16 0.20
O 4.07 -0.62 -0.32
O 2.79 1.15 0.19
C 2.59 -0.85 2.54
C 2.51 -2.28 3.08
C 2.96 -3.11 1.89
C 2.21 -2.47 0.72
H -1.73 3.87 -2.56
H -3.17 2.85 -2.44
H -1.79 2.34 -3.42
H 0.58 1.92 -0.52
H 0.33 3.31 -1.55
H 0.44 1.70 -2.26
H -1.66 3.93 -0.08
H -2.98 2.78 0.13
H -1.41 2.47 0.87
H -1.59 0.22 -2.23
H -3.59 -0.96 -2.38
H -5.05 -0.26 -1.62
H -1.71 -2.10 -1.11
H -1.66 -2.20 0.65
H -1.66 0.26 0.81
H 0.31 -0.09 1.77
H 3.48 1.57 -0.34
H 3.63 -0.52 2.56
H 2.00 -0.12 3.09
H 1.48 -2.53 3.35
H 3.13 -2.41 3.97
H 4.04 -2.99 1.74
H 2.75 -4.17 1.99
H 2.67 -2.63 -0.24
H 1.19 -2.86 0.68

Rotational constants (GHz): 0.455, 0.187, 0.150